Electron affinities of radicals (calculated, gas phase, 298.15 K, from a machine-learned potential, ±2 kJ/mol):

radical: anion | electron affinity (kJ/mol)
COC(=O)c1c(F)cccc1C[NH]: COC(=O)c1c(F)cccc1C[NH-] | 128.5
[CH2]C(=O)Oc1cccc(C=O)c1C(=O)OC: [CH2-]C(=O)Oc1cccc(C=O)c1C(=O)OC | 244.7